**Calculated enthalpies of isomers (isolated molecules, 298.15 K)**

**C9H11O2P (±0.02 eV)**

isomer: relative enthalpy (eV)
Cc1ccc(C[P@H]C(=O)O)cc1: 0.000
CP(C)C(=O)c1ccc(O)cc1: 0.396
COc1ccc(C[P@H]C=O)cc1: 1.470

**C7H12O3S2 (±0.01 eV)**

CS(=O)(=O)[C@H]1C[C@H](S)CCC1=O: 0.000
CS(=O)(=O)[C@H]1C[C@@H](S)CCC1=O: 0.091

**C8H18N2O3S (±0.01 eV)**

NC[C@H]1CCCC[C@@H](S(N)(=O)=O)OC1: 0.000
NC[C@H]1CCCC[C@H](S(N)(=O)=O)OC1: 0.012

**C9H21N2OP (±0.01 eV)**

CP(C)[C@H]1C[C@@H](CN)CC[C@H]1NO: 0.000
CP(C)[C@H]1C[C@@H](CN)CC[C@@H]1NO: 0.007
CP(C)[C@H]1C[C@H](CN)CC[C@H]1NO: 0.032
CP(C)[C@H]1C[C@H](CN)CC[C@@H]1NO: 0.145